Vibrations, calculated (gas phase, harmonic)

CSC/C(=N/O)N(C)C, C5H12N2OS:

Vibrational wavenumbers, cm⁻¹: 58, 79, 106, 127, 162, 222, 235, 243, 258, 304, 336, 368, 400, 441, 623, 697, 714, 732, 740, 778, 869, 979, 991, 1001, 1035, 1080, 1123, 1175, 1188, 1226, 1255, 1279, 1362, 1376, 1440, 1444, 1457, 1473, 1478, 1486, 1498, 1509, 1516, 1533, 1640, 3002, 3015, 3048, 3071, 3093, 3096, 3129, 3134, 3136, 3138, 3151, 3548
Zero-point energy: 464 kJ/mol
Entropy at 298.15 K (vibrations below 60 cm^-1 counted as 60): 432.3 J/(mol K)
Rotational constants (GHz): 1.775, 1.059, 0.875

CSC/C(=N\O)N(C)C, C5H12N2OS:

Vibrational wavenumbers, cm⁻¹: 56, 74, 120, 167, 197, 202, 212, 231, 255, 272, 325, 365, 398, 418, 482, 578, 628, 726, 765, 794, 889, 933, 985, 1010, 1016, 1084, 1127, 1160, 1178, 1239, 1265, 1288, 1354, 1363, 1442, 1449, 1468, 1475, 1485, 1487, 1495, 1496, 1510, 1538, 1665, 3003, 3007, 3051, 3090, 3100, 3101, 3147, 3150, 3153, 3154, 3160, 3855
Zero-point energy: 464 kJ/mol
Entropy at 298.15 K (vibrations below 60 cm^-1 counted as 60): 434.1 J/(mol K)
Rotational constants (GHz): 1.758, 1.116, 0.793

Nc1ccc(/C=C/c2ccccc2)cc1, C14H13N:

Vibrational wavenumbers, cm⁻¹: 18, 46, 57, 93, 168, 186, 244, 274, 282, 360, 384, 409, 414, 465, 494, 504, 534, 611, 627, 629, 653, 701, 727, 762, 803, 824, 831, 849, 852, 869, 885, 928, 950, 969, 984, 986, 1002, 1016, 1031, 1050, 1090, 1101, 1146, 1172, 1198, 1201, 1220, 1243, 1295, 1311, 1327, 1339, 1354, 1361, 1367, 1470, 1484, 1531, 1559, 1622, 1628, 1648, 1655, 1672, 1687, 3146, 3154, 3167, 3170, 3171, 3180, 3184, 3190, 3193, 3198, 3208, 3569, 3672
Zero-point energy: 606 kJ/mol
Entropy at 298.15 K (vibrations below 60 cm^-1 counted as 60): 470.6 J/(mol K)
Rotational constants (GHz): 2.684, 0.207, 0.193